Calculated deprotonation enthalpies (isolated molecules, 298.15 K, from a machine-learned potential, ±3 kJ/mol):

**CCCNC(=O)c1cccc(C(C)=O)c1**

ion formed: atom; deprotonation enthalpy (kJ/mol)
- CCC[N-]C(=O)c1cccc(C(C)=O)c1: N; 1451.1
- [CH2-]C(=O)c1cccc(C(=O)NCCC)c1: C; 1491.2

**C=CCC(C=C)NC=Cc1ccc(Cl)cc1**

- C=CCC(C=C)[N-]C=Cc1ccc(Cl)cc1: N; 1464.4